Computed geometry and vibrations (gas phase, Å, at the energy minimum)

**C1CC[C@H]2N[C@H]2C1, C6H11N**

18
C1CC[C@H]2N[C@H]2C1
C -0.06 -1.03 1.07
C 1.13 -0.07 1.04
C 1.43 0.41 -0.38
C 0.18 0.79 -1.14
N -0.58 -0.33 -1.74
C -1.17 0.45 -0.63
C -1.33 -0.29 0.67
H -0.18 -1.45 2.07
H 0.12 -1.85 0.39
H 2.02 -0.54 1.47
H 0.90 0.80 1.68
H 2.10 1.26 -0.34
H 1.93 -0.38 -0.93
H 0.25 1.69 -1.75
H -0.99 -0.04 -2.62
H -1.98 1.12 -0.89
H -1.59 0.43 1.45
H -2.17 -0.99 0.59

Frequencies (harmonic, cm-1): 142, 276, 363, 385, 433, 526, 630, 772, 790, 824, 858, 894, 925, 961, 974, 986, 1052, 1093, 1094, 1154, 1162, 1173, 1196, 1248, 1278, 1286, 1313, 1359, 1383, 1389, 1397, 1418, 1469, 1485, 1489, 1495, 1506, 3021, 3024, 3040, 3047, 3070, 3078, 3089, 3097, 3135, 3149, 3523
Zero-point energy: 433.3 kJ/mol
Entropy at 298.15 K (vibrations below 60 cm^-1 counted as 60): 322.0 J/(mol K)
Rotational constants (GHz): 3.881, 3.120, 2.103

**C1CC[C@@H]2N[C@H]2CC1, C7H13N**

21
C1CC[C@@H]2N[C@H]2CC1
C -0.96 0.93 0.79
C 0.54 1.34 0.78
C 1.57 0.18 0.90
C 0.87 -1.04 0.36
N 1.24 -2.02 -0.67
C 0.34 -0.90 -0.99
C -1.15 -0.91 -1.09
C -1.59 0.47 -0.55
H -1.15 0.20 1.57
H -1.52 1.82 1.08
H 0.72 1.88 -0.15
H 0.70 2.06 1.59
H 2.46 0.42 0.32
H 1.88 0.04 1.93
H 0.20 -1.49 1.07
H 2.15 -1.82 -1.07
H 0.80 -0.10 -1.57
H -1.55 -1.72 -0.47
H -1.53 -1.05 -2.10
H -1.35 1.22 -1.30
H -2.67 0.48 -0.44

Frequencies (harmonic, cm-1): 157, 211, 286, 315, 374, 385, 451, 475, 517, 739, 771, 845, 857, 874, 891, 912, 958, 984, 1026, 1038, 1064, 1077, 1104, 1122, 1162, 1207, 1222, 1251, 1266, 1278, 1280, 1319, 1341, 1350, 1371, 1375, 1382, 1407, 1485, 1489, 1496, 1503, 1506, 1517, 3016, 3028, 3031, 3041, 3044, 3068, 3072, 3073, 3088, 3092, 3108, 3154, 3503
Zero-point energy: 508.2 kJ/mol
Entropy at 298.15 K (vibrations below 60 cm^-1 counted as 60): 343.4 J/(mol K)
Rotational constants (GHz): 2.772, 2.303, 1.417

**C1CC[C@@H]2N[C@@H]3CCC[C@H]3[C@@H]2CNC1, C12H22N2**

36
C1CC[C@@H]2N[C@@H]3CCC[C@H]3[C@@H]2CNC1
C -3.36 0.50 -0.68
C -3.08 0.05 0.76
C -1.67 0.25 1.30
C -0.57 -0.65 0.74
N 0.51 -0.77 1.77
C 1.77 -0.78 1.06
C 3.07 -0.32 1.67
C 3.88 0.13 0.42
C 2.84 0.31 -0.74
C 1.52 0.26 -0.00
C 0.18 -0.16 -0.57
C -0.48 0.92 -1.41
N -1.52 0.51 -2.34
C -2.60 -0.28 -1.76
H -4.43 0.38 -0.85
H -3.14 1.56 -0.80
H -3.33 -1.01 0.85
H -3.77 0.59 1.42
H -1.36 1.30 1.23
H -1.70 0.04 2.37
H -1.01 -1.63 0.54
H 0.36 -1.59 2.33
H 1.95 -1.74 0.54
H 2.87 0.52 2.34
H 3.60 -1.08 2.24
H 4.63 -0.61 0.15
H 4.41 1.06 0.62
H 3.00 1.23 -1.30
H 2.91 -0.52 -1.45
H 1.38 1.21 0.53
H 0.34 -1.04 -1.21
H -0.88 1.71 -0.77
H 0.30 1.40 -2.01
H -1.10 -0.02 -3.09
H -3.27 -0.54 -2.57
H -2.24 -1.23 -1.33

Frequencies (harmonic, cm-1): 39, 96, 120, 151, 184, 207, 225, 264, 302, 336, 366, 384, 444, 452, 471, 503, 572, 600, 614, 658, 742, 763, 768, 805, 841, 864, 871, 891, 908, 925, 963, 969, 980, 992, 1019, 1030, 1039, 1069, 1084, 1115, 1125, 1143, 1154, 1159, 1166, 1173, 1184, 1195, 1205, 1242, 1251, 1260, 1272, 1276, 1283, 1294, 1309, 1315, 1325, 1334, 1352, 1355, 1376, 1377, 1390, 1398, 1402, 1409, 1417, 1425, 1438, 1480, 1489, 1492, 1494, 1503, 1504, 1514, 1520, 1522, 2908, 2951, 2980, 2990, 3007, 3010, 3031, 3038, 3043, 3043, 3054, 3062, 3067, 3072, 3073, 3084, 3087, 3094, 3105, 3120, 3524, 3540
Zero-point energy: 879.4 kJ/mol
Entropy at 298.15 K (vibrations below 60 cm^-1 counted as 60): 452.8 J/(mol K)
Rotational constants (GHz): 1.421, 0.447, 0.365

**C1CC[C@@H]2N[C@@H]3CCC[C@H]3[C@H]2CNC1, C12H22N2**

36
C1CC[C@@H]2N[C@@H]3CCC[C@H]3[C@H]2CNC1
C 2.65 2.27 -0.29
C 1.81 1.92 -1.51
C 1.53 0.44 -1.77
C 0.78 -0.28 -0.66
N 0.31 -1.62 -1.09
C -0.69 -1.93 -0.09
C -1.73 -3.02 -0.24
C -2.89 -2.48 0.65
C -2.60 -0.96 0.91
C -1.53 -0.67 -0.13
C -0.50 0.46 -0.14
C -0.30 1.14 1.21
N 0.59 2.29 1.16
C 2.03 1.99 1.09
H 2.87 3.34 -0.34
H 3.62 1.75 -0.33
H 0.86 2.46 -1.42
H 2.31 2.33 -2.39
H 2.47 -0.08 -1.96
H 0.93 0.35 -2.68
H 1.45 -0.40 0.20
H 1.09 -2.27 -1.08
H -0.25 -2.01 0.92
H -2.04 -3.07 -1.29
H -1.40 -4.01 0.07
H -3.85 -2.61 0.15
H -2.95 -3.02 1.59
H -3.50 -0.35 0.81
H -2.22 -0.82 1.92
H -2.01 -0.68 -1.11
H -0.79 1.23 -0.85
H -1.27 1.49 1.56
H 0.06 0.38 1.93
H 0.41 2.87 1.97
H 2.21 0.96 1.40
H 2.55 2.62 1.82

Frequencies (harmonic, cm-1): 71, 93, 112, 147, 180, 223, 248, 280, 300, 323, 356, 392, 419, 455, 484, 530, 558, 598, 625, 699, 726, 767, 773, 812, 830, 848, 860, 890, 906, 936, 950, 969, 992, 1000, 1002, 1026, 1035, 1063, 1083, 1119, 1133, 1138, 1165, 1165, 1171, 1186, 1188, 1199, 1214, 1240, 1256, 1266, 1271, 1290, 1293, 1311, 1319, 1320, 1328, 1342, 1353, 1362, 1379, 1380, 1395, 1397, 1400, 1408, 1424, 1432, 1440, 1484, 1489, 1492, 1492, 1498, 1501, 1506, 1517, 1521, 2896, 2929, 2981, 3012, 3014, 3019, 3020, 3042, 3050, 3054, 3055, 3061, 3066, 3068, 3071, 3073, 3093, 3093, 3105, 3120, 3510, 3569
Zero-point energy: 880.7 kJ/mol
Entropy at 298.15 K (vibrations below 60 cm^-1 counted as 60): 450.9 J/(mol K)
Rotational constants (GHz): 1.428, 0.453, 0.379

**C1CC[C@@H]2N[C@H]3CCC[C@@H]3[C@@H]2CNC1, C12H22N2**

36
C1CC[C@@H]2N[C@H]3CCC[C@@H]3[C@@H]2CNC1
C -2.19 1.60 1.81
C -2.16 2.30 0.45
C -1.50 1.53 -0.69
C -0.04 1.17 -0.49
N 0.55 0.70 -1.79
C 1.25 -0.54 -1.51
C 2.59 -0.88 -2.15
C 3.20 -1.87 -1.11
C 2.41 -1.68 0.22
C 1.62 -0.41 -0.05
C 0.31 0.08 0.57
C -0.73 -1.03 0.75
N -1.58 -0.82 1.92
C -2.67 0.15 1.78
H -1.20 1.62 2.28
H -2.84 2.18 2.46
H -1.67 3.27 0.56
H -3.19 2.52 0.15
H -2.07 0.63 -0.91
H -1.56 2.15 -1.59
H 0.49 2.08 -0.20
H -0.19 0.57 -2.47
H 0.60 -1.42 -1.63
H 3.18 0.04 -2.22
H 2.52 -1.31 -3.14
H 4.26 -1.67 -0.97
H 3.12 -2.89 -1.46
H 1.75 -2.53 0.38
H 3.06 -1.60 1.08
H 2.32 0.43 0.00
H 0.48 0.54 1.54
H -0.21 -1.97 0.92
H -1.32 -1.17 -0.17
H -1.99 -1.71 2.17
H -3.27 -0.03 0.88
H -3.33 -0.02 2.63

Frequencies (harmonic, cm-1): 69, 86, 124, 143, 190, 218, 238, 256, 306, 326, 366, 378, 420, 445, 492, 524, 564, 616, 626, 730, 748, 752, 768, 801, 823, 832, 861, 890, 896, 944, 966, 970, 977, 997, 1002, 1014, 1035, 1057, 1078, 1114, 1130, 1134, 1158, 1162, 1168, 1177, 1185, 1191, 1221, 1236, 1249, 1262, 1271, 1277, 1298, 1306, 1310, 1317, 1329, 1333, 1341, 1356, 1373, 1381, 1389, 1399, 1404, 1411, 1422, 1437, 1460, 1487, 1492, 1493, 1496, 1505, 1505, 1513, 1520, 1522, 2933, 2943, 2960, 2992, 2996, 3020, 3028, 3048, 3052, 3055, 3057, 3067, 3070, 3075, 3079, 3086, 3094, 3105, 3107, 3120, 3536, 3542
Zero-point energy: 880.6 kJ/mol
Entropy at 298.15 K (vibrations below 60 cm^-1 counted as 60): 451.5 J/(mol K)
Rotational constants (GHz): 1.416, 0.458, 0.380

**C1CC[C@@H]2N[C@@H]3CCCC[C@@H]3C[C@@H]2C1, C13H23N**

37
C1CC[C@@H]2N[C@@H]3CCCC[C@@H]3C[C@@H]2C1
C 1.11 -2.91 -1.07
C 1.44 -1.96 -2.22
C 0.99 -0.54 -1.88
C -0.52 -0.50 -1.59
N -1.08 0.81 -1.29
C -0.79 1.43 -0.00
C 0.58 2.09 0.20
C 0.50 3.05 1.40
C -0.48 2.54 2.47
C -0.52 1.02 2.47
C -1.06 0.45 1.15
C -0.47 -0.92 0.87
C -0.92 -1.47 -0.48
C -0.39 -2.88 -0.76
H 1.68 -2.62 -0.19
H 1.41 -3.93 -1.32
H 0.92 -2.30 -3.12
H 2.51 -1.98 -2.44
H 1.20 0.14 -2.71
H 1.55 -0.18 -1.03
H -1.02 -0.84 -2.51
H -0.87 1.46 -2.04
H -1.52 2.24 0.08
H 1.34 1.33 0.38
H 0.88 2.63 -0.70
H 1.49 3.17 1.84
H 0.18 4.04 1.06
H -0.19 2.92 3.45
H -1.49 2.92 2.28
H -1.12 0.64 3.31
H 0.50 0.64 2.63
H -2.15 0.34 1.22
H -0.76 -1.61 1.67
H 0.63 -0.86 0.90
H -2.01 -1.51 -0.47
H -0.61 -3.53 0.08
H -0.92 -3.29 -1.63

Frequencies (harmonic, cm-1): 82, 104, 154, 172, 197, 236, 279, 285, 328, 363, 376, 395, 429, 446, 472, 515, 545, 569, 617, 634, 729, 778, 783, 808, 829, 863, 869, 896, 912, 927, 931, 965, 978, 995, 1008, 1029, 1045, 1055, 1077, 1084, 1104, 1108, 1112, 1131, 1144, 1171, 1179, 1194, 1203, 1227, 1243, 1272, 1277, 1280, 1285, 1297, 1313, 1332, 1339, 1351, 1359, 1366, 1370, 1375, 1380, 1384, 1388, 1390, 1398, 1406, 1416, 1426, 1482, 1488, 1488, 1495, 1496, 1498, 1506, 1509, 1513, 1519, 2996, 3002, 3012, 3014, 3015, 3019, 3025, 3028, 3029, 3032, 3034, 3039, 3045, 3060, 3063, 3068, 3072, 3076, 3078, 3081, 3092, 3099, 3524
Zero-point energy: 912.0 kJ/mol
Entropy at 298.15 K (vibrations below 60 cm^-1 counted as 60): 441.7 J/(mol K)
Rotational constants (GHz): 1.397, 0.466, 0.424